**Vibrations of C[S@@](=O)C(=O)/C=C\[C@H](O)C(F)(F)F, C6H7F3O3S, computed (gas phase, harmonic)**

Frequencies (harmonic, cm-1): 36, 53, 61, 74, 130, 164, 179, 202, 230, 250, 276, 325, 340, 376, 402, 415, 466, 515, 554, 567, 584, 622, 694, 702, 739, 788, 881, 957, 974, 1000, 1019, 1094, 1126, 1147, 1166, 1222, 1245, 1291, 1311, 1331, 1347, 1418, 1458, 1473, 1476, 1687, 1763, 3044, 3054, 3162, 3172, 3174, 3190, 3695
Zero-point energy: 3.634 eV
Entropy at 298.15 K (vibrations below 60 cm^-1 counted as 60): 489.9 J/(mol K)
Rotational constants (GHz): 1.176, 0.432, 0.401